**Reaction enthalpies from bond strengths, calculated (gas phase, 298.15 K, bond dissociation enthalpies in kJ/mol, from a machine-learned potential, ±3 kJ/mol)**

C#CNC(=O)Nc1ccc(C)cc1 + ClCl → C#CNC(=O)Nc1ccc(CCl)cc1 + Cl: ΔH -115.1 kJ/mol
  broken: C-H in C#CNC(=O)Nc1ccc(C)cc1 371.9, Cl-Cl in ClCl 242.0
  formed: C-Cl in C#CNC(=O)Nc1ccc(CCl)cc1 297.9, H-Cl in Cl 431.1